Computed proton affinities (gas phase, 298.15 K, ±0.02 eV)

O=Cc1cncc(C2CC2)c1:

ion formed: atom, proton affinity (eV)
- O=Cc1c[nH+]cc(C2CC2)c1: N, 9.579
- [OH+]=Cc1cncc(C2CC2)c1: O, 8.553

C#Cc1cocc1OC:

- C#Cc1cocc1[OH+]C: O, 7.933

CC1CN(C(=O)NC(N)=O)C(F)C(C(=O)O)CN1C=O:

- CC1CN(C(=[OH+])NC(N)=O)C(F)C(C(=O)O)CN1C=O: O, 9.446
- CC1CN(C(=O)NC(N)=[OH+])C(F)C(C(=O)O)CN1C=O: O, 9.139
- CC1CN(C(=O)NC(N)=O)C(F)C(C(=O)O)CN1C=[OH+]: O, 9.123

C=Cc1c[nH]c(C(C)(C)C)n1:

- C=Cc1c[nH]c(C(C)(C)C)[nH+]1: N, 10.202

CCCc1cccc(C(C)=O)c1:

- CCCc1cccc(C(C)=[OH+])c1: O, 9.005